**Conformers, computed (isolated molecules, atoms numbered as in the SMILES, hydrogens last, from a machine-learned potential, ±0.1 kcal/mol)**

O/N=C/O/N=C/[C@@](N[C@@]12CCCC[C@@H]1C2)(B(O)O)n1nnnc1Cl

{"conformer": "1", "shape": "H25-O1-N2-C3 -180°; N2-C3-O4-N5 175°; C3-O4-N5-C6 179°; N5-C6-C7-N8 -107°; C6-C7-N8-C9 -49°; hydrogen bond O17-H···N8 2.28 Å", "energy_above_the_lowest_kcal_per_mol": 0.00}
{"conformer": "2", "shape": "H25-O1-N2-C3 -180°; N2-C3-O4-N5 10°; C3-O4-N5-C6 -163°; N5-C6-C7-N8 -20°; C6-C7-N8-C9 -78°; hydrogen bond O17-H···N8 2.16 Å", "energy_above_the_lowest_kcal_per_mol": 5.33}

O/N=C/O/N=C\[C@@](N[C@@]12CCCC[C@@H]1C2)(B(O)O)n1nnnc1Cl

{"conformer": "1", "shape": "H25-O1-N2-C3 0°; N2-C3-O4-N5 -165°; C3-O4-N5-C6 -179°; N5-C6-C7-N8 -64°; C6-C7-N8-C9 -68°; hydrogen bond O18-H···N8 2.23 Å", "energy_above_the_lowest_kcal_per_mol": 0.00}
{"conformer": "2", "shape": "H25-O1-N2-C3 -179°; N2-C3-O4-N5 -6°; C3-O4-N5-C6 -179°; N5-C6-C7-N8 -75°; C6-C7-N8-C9 -38°", "energy_above_the_lowest_kcal_per_mol": 5.22}
{"conformer": "3", "shape": "H25-O1-N2-C3 179°; N2-C3-O4-N5 16°; C3-O4-N5-C6 -158°; N5-C6-C7-N8 -74°; C6-C7-N8-C9 153°", "energy_above_the_lowest_kcal_per_mol": 6.65}

O/N=C/O/N=C\[C@@](N[C@]12CCCC[C@H]1C2)(B(O)O)n1nnnc1Cl

{"conformer": "1", "shape": "H25-O1-N2-C3 -180°; N2-C3-O4-N5 6°; C3-O4-N5-C6 179°; N5-C6-C7-N8 -170°; C6-C7-N8-C9 178°; hydrogen bond O18-H···N20 1.89 Å", "energy_above_the_lowest_kcal_per_mol": 0.00}
{"conformer": "2", "shape": "H25-O1-N2-C3 -178°; N2-C3-O4-N5 -18°; C3-O4-N5-C6 129°; N5-C6-C7-N8 -94°; C6-C7-N8-C9 -39°; hydrogen bond N8-H···O17 2.24 Å", "energy_above_the_lowest_kcal_per_mol": 5.35}
{"conformer": "3", "shape": "H25-O1-N2-C3 -179°; N2-C3-O4-N5 166°; C3-O4-N5-C6 180°; N5-C6-C7-N8 53°; C6-C7-N8-C9 92°", "energy_above_the_lowest_kcal_per_mol": 9.93}
{"conformer": "4", "shape": "H25-O1-N2-C3 -179°; N2-C3-O4-N5 165°; C3-O4-N5-C6 -180°; N5-C6-C7-N8 52°; C6-C7-N8-C9 91°", "energy_above_the_lowest_kcal_per_mol": 12.96}
{"conformer": "5", "shape": "H25-O1-N2-C3 -3°; N2-C3-O4-N5 149°; C3-O4-N5-C6 -175°; N5-C6-C7-N8 42°; C6-C7-N8-C9 88°", "energy_above_the_lowest_kcal_per_mol": 14.68}

O/N=C/ONc1cnnnc1OC(F)(F)F

{"conformer": "1", "shape": "H17-O1-N2-C3 178°; N2-C3-O4-N5 1°; C3-O4-N5-C6 81°; O4-N5-C6-C7 26°; N10-C11-O12-C13 -3°", "energy_above_the_lowest_kcal_per_mol": 0.00}
{"conformer": "2", "shape": "H17-O1-N2-C3 -177°; N2-C3-O4-N5 -4°; C3-O4-N5-C6 143°; O4-N5-C6-C7 21°; N10-C11-O12-C13 1°", "energy_above_the_lowest_kcal_per_mol": 0.89}
{"conformer": "3", "shape": "H17-O1-N2-C3 176°; N2-C3-O4-N5 5°; C3-O4-N5-C6 -152°; O4-N5-C6-C7 -22°; N10-C11-O12-C13 -1°", "energy_above_the_lowest_kcal_per_mol": 0.90}
{"conformer": "4", "shape": "H17-O1-N2-C3 179°; N2-C3-O4-N5 170°; C3-O4-N5-C6 124°; O4-N5-C6-C7 -25°; N10-C11-O12-C13 4°", "energy_above_the_lowest_kcal_per_mol": 2.58}